Vibrations, computed (isolated molecules, harmonic)

CO[C@H](NP(C)C)C(=O)O, C5H12NO3P

Vibrational wavenumbers, cm⁻¹: 39, 50, 72, 81, 120, 172, 194, 214, 240, 242, 247, 292, 321, 352, 390, 577, 589, 617, 647, 696, 721, 767, 831, 846, 880, 905, 944, 967, 978, 1113, 1165, 1186, 1200, 1243, 1299, 1314, 1329, 1361, 1401, 1461, 1466, 1469, 1475, 1480, 1488, 1502, 1521, 1827, 3016, 3023, 3026, 3049, 3088, 3108, 3112, 3137, 3137, 3147, 3521, 3762
Zero-point energy: 4.861 eV
Entropy at 298.15 K (vibrations below 60 cm^-1 counted as 60): 471.1 J/(mol K)
Rotational constants (GHz): 1.802, 0.684, 0.563

CO[C@H](NS)C(=O)O, C3H7NO3S

Vibrational wavenumbers, cm⁻¹: 44, 86, 116, 175, 197, 260, 304, 388, 434, 444, 532, 576, 691, 709, 740, 894, 962, 1012, 1024, 1146, 1149, 1187, 1221, 1239, 1317, 1360, 1403, 1460, 1481, 1497, 1524, 1844, 2626, 3018, 3030, 3116, 3164, 3544, 3697
Zero-point energy: 3.075 eV
Entropy at 298.15 K (vibrations below 60 cm^-1 counted as 60): 394.4 J/(mol K)
Rotational constants (GHz): 2.013, 1.449, 0.879

COC[C@H](NOC(F)(F)F)C(=O)O, C5H8F3NO4

Vibrational wavenumbers, cm⁻¹: 38, 49, 55, 62, 94, 104, 136, 176, 223, 277, 289, 323, 335, 438, 460, 519, 534, 596, 619, 650, 661, 682, 778, 842, 885, 920, 952, 1038, 1080, 1110, 1155, 1171, 1188, 1220, 1228, 1232, 1263, 1285, 1292, 1313, 1337, 1404, 1425, 1482, 1502, 1508, 1513, 1525, 1834, 3004, 3010, 3056, 3066, 3111, 3153, 3498, 3771
Zero-point energy: 4.121 eV
Entropy at 298.15 K (vibrations below 60 cm^-1 counted as 60): 490.5 J/(mol K)
Rotational constants (GHz): 1.227, 0.443, 0.376

COC[C@H](NP(C)C)C(=O)O, C6H14NO3P

Vibrational wavenumbers, cm⁻¹: 29, 41, 64, 79, 106, 120, 199, 200, 211, 223, 240, 255, 291, 328, 347, 399, 495, 568, 597, 684, 703, 721, 746, 824, 829, 840, 864, 885, 934, 965, 970, 1038, 1077, 1151, 1178, 1192, 1223, 1230, 1265, 1300, 1316, 1330, 1332, 1409, 1423, 1435, 1462, 1464, 1473, 1480, 1483, 1501, 1509, 1524, 1841, 2998, 3005, 3019, 3026, 3059, 3065, 3070, 3108, 3114, 3123, 3136, 3146, 3479, 3568
Zero-point energy: 5.660 eV
Entropy at 298.15 K (vibrations below 60 cm^-1 counted as 60): 491.7 J/(mol K)
Rotational constants (GHz): 1.163, 0.642, 0.475

COCN[C@H](C(=O)O)C1CCC1, C8H15NO3

Vibrational wavenumbers, cm⁻¹: 39, 70, 74, 110, 130, 156, 171, 176, 208, 241, 302, 344, 418, 456, 477, 586, 595, 644, 684, 742, 757, 790, 835, 878, 918, 935, 939, 963, 987, 1008, 1042, 1110, 1138, 1150, 1159, 1175, 1187, 1193, 1210, 1242, 1252, 1262, 1265, 1276, 1288, 1303, 1326, 1356, 1368, 1412, 1429, 1480, 1489, 1494, 1498, 1502, 1513, 1523, 1525, 1804, 3006, 3031, 3064, 3066, 3069, 3072, 3076, 3081, 3111, 3119, 3126, 3138, 3142, 3535, 3760
Zero-point energy: 6.385 eV
Entropy at 298.15 K (vibrations below 60 cm^-1 counted as 60): 466.6 J/(mol K)
Rotational constants (GHz): 1.681, 0.599, 0.538

COCN[C@H](C(=O)O)[C@@H]1CO1, C6H11NO4

Vibrational wavenumbers, cm⁻¹: 49, 56, 96, 112, 169, 173, 213, 245, 276, 334, 361, 425, 450, 512, 559, 644, 705, 768, 805, 874, 890, 914, 942, 945, 1022, 1086, 1103, 1110, 1152, 1172, 1185, 1194, 1213, 1254, 1270, 1301, 1314, 1343, 1370, 1426, 1436, 1465, 1482, 1504, 1516, 1523, 1535, 1542, 1810, 3019, 3046, 3070, 3089, 3101, 3127, 3135, 3155, 3231, 3368, 3588
Zero-point energy: 4.945 eV
Entropy at 298.15 K (vibrations below 60 cm^-1 counted as 60): 438.7 J/(mol K)
Rotational constants (GHz): 1.499, 0.929, 0.799